## Computed bonds broken and formed (gas phase, 298.15 K, bond dissociation enthalpies in kJ/mol, ±1.8 kJ/mol)

NCC=CCO + hydrogen bromide (Br) → NBr + CC=CCO
Broken: N-C in NCC=CCO 296.9, Br-H in hydrogen bromide (Br) 364.7
Formed: N-Br in NBr 217.8, C-H in CC=CCO 366.0
ΔH = 661.6 - 583.8 = 77.8 kJ/mol

NCC=CCS + hydrogen fluoride (F) → FC=CCS + methylamine (CN)
Broken: C-C in NCC=CCS 393.5, F-H in hydrogen fluoride (F) 570.3
Formed: C-F in FC=CCS 518.4, C-H in methylamine (CN) 387.8
ΔH = 963.8 - 906.2 = 57.6 kJ/mol